**Computed conformers (gas phase, atoms numbered as in the SMILES, hydrogens last, machine-learned potential, ±0.4 kJ/mol)**

CP(C)[C@@]12CCC[C@H]1[C@@H](/N=N/CN(C=O)c1nnsn1)[C@@H]2N

conformer  shape                                                                                                 energy above the lowest (kJ/mol)
1          C1-P2-C4-C5 -26°; C8-C9-N10-N11 -126°; N10-N11-C12-N13 0°; N11-C12-N13-C14 82°; C12-N13-C14-O15 11°   0.0
2          C1-P2-C4-C5 71°; C8-C9-N10-N11 -140°; N10-N11-C12-N13 3°; N11-C12-N13-C14 83°; C12-N13-C14-O15 11°    4.0
3          C1-P2-C4-C5 -27°; C8-C9-N10-N11 -136°; N10-N11-C12-N13 1°; N11-C12-N13-C14 84°; C12-N13-C14-O15 12°   6.5
4          C1-P2-C4-C5 -23°; C8-C9-N10-N11 144°; N10-N11-C12-N13 115°; N11-C12-N13-C14 89°; C12-N13-C14-O15 4°   16.8
5          C1-P2-C4-C5 73°; C8-C9-N10-N11 -121°; N10-N11-C12-N13 167°; N11-C12-N13-C14 101°; C12-N13-C14-O15 4°  24.0

C=CC[C@@H](Br)CC(F)(F)F

conformer  shape                                                                     energy above the lowest (kJ/mol)
1          C1-C2-C3-C4 -117°; C2-C3-C4-Br5 -66°; C3-C4-C6-C7 70°; C4-C6-C7-F8 172°   0.0
2          C1-C2-C3-C4 117°; C2-C3-C4-Br5 62°; C3-C4-C6-C7 70°; C4-C6-C7-F8 -70°     2.5
3          C1-C2-C3-C4 110°; C2-C3-C4-Br5 -70°; C3-C4-C6-C7 64°; C4-C6-C7-F8 -69°    3.2
4          C1-C2-C3-C4 118°; C2-C3-C4-Br5 170°; C3-C4-C6-C7 159°; C4-C6-C7-F8 -174°  3.7
5          C1-C2-C3-C4 -118°; C2-C3-C4-Br5 -68°; C3-C4-C6-C7 157°; C4-C6-C7-F8 64°   4.5

O=CCC(=O)Nc1cccc(Br)c1

conformer  shape                                                                                                   energy above the lowest (kJ/mol)
1          O1-C2-C3-C4 0°; C2-C3-C4-O5 180°; C3-C4-N6-C7 -180°; C4-N6-C7-C8 0°; hydrogen bond N6-H···O1 1.89 Å     0.0
2          O1-C2-C3-C4 1°; C2-C3-C4-O5 179°; C3-C4-N6-C7 -180°; C4-N6-C7-C8 -180°; hydrogen bond N6-H···O1 1.89 Å  0.1
3          O1-C2-C3-C4 136°; C2-C3-C4-O5 57°; C3-C4-N6-C7 -179°; C4-N6-C7-C8 -1°                                   9.1
4          O1-C2-C3-C4 131°; C2-C3-C4-O5 60°; C3-C4-N6-C7 179°; C4-N6-C7-C8 -1°                                    9.1

C[C@@](O)([C@@H]1CO[C@@H]2[C@@H](F)[C@H]2C1)[C@@]12CCCC[C@@H]1S[C@@H]([Si](C)(C)C)N2

conformer  shape                                                                                                              energy above the lowest (kJ/mol)
1          C1-C2-O3-H28 -64°; C1-C2-C4-C5 64°; C1-C2-C12-C13 -170°; S18-C19-Si20-C21 -65°; hydrogen bond O3-H···N24 2.06 Å    0.0
2          C1-C2-O3-H28 55°; C1-C2-C4-C5 -179°; C1-C2-C12-C13 -71°; S18-C19-Si20-C21 69°; hydrogen bond N24-H···O3 2.02 Å     5.3
3          C1-C2-O3-H28 44°; C1-C2-C4-C5 -38°; C1-C2-C12-C13 -74°; S18-C19-Si20-C21 -51°; hydrogen bond N24-H···O3 2.05 Å     7.2
4          C1-C2-O3-H28 -157°; C1-C2-C4-C5 -178°; C1-C2-C12-C13 -73°; S18-C19-Si20-C21 180°; hydrogen bond O3-H···N24 2.03 Å  7.8

C[C@@](O)([C@@H]1CO[C@@H]2[C@H](F)[C@@H]2C1)[C@@]12CCCC[C@H]1S[C@@H]([Si](C)(C)C)N2

conformer  shape                                                                                                            energy above the lowest (kJ/mol)
1          C1-C2-O3-H28 -162°; C1-C2-C4-C5 71°; C1-C2-C12-C13 -32°; S18-C19-Si20-C21 -69°                                   0.0
2          C1-C2-O3-H28 51°; C1-C2-C4-C5 49°; C1-C2-C12-C13 73°; S18-C19-Si20-C21 176°                                      2.2
3          C1-C2-O3-H28 57°; C1-C2-C4-C5 -25°; C1-C2-C12-C13 59°; S18-C19-Si20-C21 -68°                                     4.8
4          C1-C2-O3-H28 -75°; C1-C2-C4-C5 52°; C1-C2-C12-C13 -167°; S18-C19-Si20-C21 -61°; hydrogen bond O3-H···N24 1.87 Å  11.0

N#C[C@@H](C=O)Cc1ccc(Cl)cc1

conformer  shape                                                 energy above the lowest (kJ/mol)
1          C2-C3-C4-O5 158°; C2-C3-C6-C7 -58°; C3-C6-C7-C8 85°   0.0
2          C2-C3-C4-O5 -152°; C2-C3-C6-C7 64°; C3-C6-C7-C8 -88°  2.4
3          C2-C3-C4-O5 117°; C2-C3-C6-C7 163°; C3-C6-C7-C8 98°   2.7
4          C2-C3-C4-O5 -128°; C2-C3-C6-C7 176°; C3-C6-C7-C8 99°  5.8
5          C2-C3-C4-O5 6°; C2-C3-C6-C7 67°; C3-C6-C7-C8 92°      6.6